Conformers of C[C@H](Cl)CC=O, computed (gas phase, atoms numbered as in the SMILES, hydrogens last, ±0.1 kcal/mol)

conformer: shape, ΔE (kcal/mol)
1: C1-C2-C4-C5 -72°; C2-C4-C5-O6 -5°, 0.00
2: C1-C2-C4-C5 -168°; C2-C4-C5-O6 18°, 0.78
3: C1-C2-C4-C5 56°; C2-C4-C5-O6 -123°, 1.40
4: C1-C2-C4-C5 -67°; C2-C4-C5-O6 121°, 1.51